**Conformers (calculated, gas phase, atoms numbered as in the SMILES, hydrogens last, ±0.1 kcal/mol)**

COC(=O)[C@H]1CCC=C[C@@H]1CC(=O)O

conformer,shape,relative energy (kcal/mol)
1,C1-O2-C3-O4 1°; O2-C3-C5-C6 74°; C9-C10-C11-C12 67°; C10-C11-C12-O13 7°; C11-C12-O14-H28 -178°,0.00
2,C1-O2-C3-O4 -4°; O2-C3-C5-C6 88°; C9-C10-C11-C12 173°; C10-C11-C12-O13 94°; C11-C12-O14-H28 174°,0.04
3,C1-O2-C3-O4 1°; O2-C3-C5-C6 81°; C9-C10-C11-C12 58°; C10-C11-C12-O13 -133°; C11-C12-O14-H28 179°,0.73
4,C1-O2-C3-O4 1°; O2-C3-C5-C6 78°; C9-C10-C11-C12 -61°; C10-C11-C12-O13 88°; C11-C12-O14-H28 179°,0.87
5,C1-O2-C3-O4 0°; O2-C3-C5-C6 58°; C9-C10-C11-C12 167°; C10-C11-C12-O13 -7°; C11-C12-O14-H28 179°,0.95

COC(=O)[C@H]1CCC=C[C@@H]1CF

conformer,shape,relative energy (kcal/mol)
1,C1-O2-C3-O4 1°; O2-C3-C5-C6 74°; C9-C10-C11-F12 -64°,0.00
2,C1-O2-C3-O4 -2°; O2-C3-C5-C6 107°; C9-C10-C11-F12 179°,0.43
3,C1-O2-C3-O4 0°; O2-C3-C5-C6 -171°; C9-C10-C11-F12 173°,0.63
4,C1-O2-C3-O4 0°; O2-C3-C5-C6 -64°; C9-C10-C11-F12 63°,1.08

COC(=O)[C@H]1CCC=C[C@H]1N(C)C

conformer,shape,relative energy (kcal/mol)
1,C1-O2-C3-O4 -6°; O2-C3-C5-C6 162°; C9-C10-N11-C12 -69°,0.00
2,C1-O2-C3-O4 4°; O2-C3-C5-C6 -25°; C9-C10-N11-C12 -74°,1.36
3,C1-O2-C3-O4 -2°; O2-C3-C5-C6 126°; C9-C10-N11-C12 60°,1.89

COC(=O)[C@H]1CCC=C[C@@H]1N(C)C

conformer,shape,relative energy (kcal/mol)
1,C1-O2-C3-O4 -2°; O2-C3-C5-C6 114°; C9-C10-N11-C12 77°,0.00
2,C1-O2-C3-O4 2°; O2-C3-C5-C6 -72°; C9-C10-N11-C12 75°,0.68
3,C1-O2-C3-O4 0°; O2-C3-C5-C6 174°; C9-C10-N11-C12 162°,1.62
4,C1-O2-C3-O4 1°; O2-C3-C5-C6 68°; C9-C10-N11-C12 -70°,1.84
5,C1-O2-C3-O4 -1°; O2-C3-C5-C6 -169°; C9-C10-N11-C12 160°,2.03

COC(=O)[C@H]1CCC=C[C@H]1OC

conformer,shape,relative energy (kcal/mol)
1,C1-O2-C3-O4 3°; O2-C3-C5-C6 -2°; C9-C10-O11-C12 -72°,0.00
2,C1-O2-C3-O4 -4°; O2-C3-C5-C6 164°; C9-C10-O11-C12 59°,0.51
3,C1-O2-C3-O4 -4°; O2-C3-C5-C6 142°; C9-C10-O11-C12 -162°,1.02
4,C1-O2-C3-O4 3°; O2-C3-C5-C6 -55°; C9-C10-O11-C12 -165°,1.59

COC(=O)[C@H]1CCC=C[C@H]1OC(C)=O

conformer,shape,relative energy (kcal/mol)
1,C1-O2-C3-O4 -7°; O2-C3-C5-C6 148°; C9-C10-O11-C12 -148°; C10-O11-C12-C13 -174°,0.00
2,C1-O2-C3-O4 0°; O2-C3-C5-C6 6°; C9-C10-O11-C12 -79°; C10-O11-C12-C13 -176°,1.35
3,C1-O2-C3-O4 0°; O2-C3-C5-C6 0°; C9-C10-O11-C12 -77°; C10-O11-C12-C13 -176°,1.38
4,C1-O2-C3-O4 -2°; O2-C3-C5-C6 148°; C9-C10-O11-C12 -160°; C10-O11-C12-C13 -176°,2.06